Calculated bond dissociation enthalpy by substituent (isolated molecules, 298.15 K, ±0.5 kcal/mol)

substituent	molecule	product	bond dissociation enthalpy (kcal/mol)
phenyl	C=CCC(N)Cc1ccccc1	C=CC[CH]N + [CH2]c1ccccc1	71.9
methylthio	C=CCC(N)CSC	C=CC[CH]N + [CH2]SC	75.4
formyl	C=CCC(N)CC=O	C=CC[CH]N + [CH2]C=O	75.7
mercapto	C=CCC(N)CS	C=CC[CH]N + [CH2]S	77.7
cyclopropyl	C=CCC(N)CC1CC1	C=CC[CH]N + [CH2]C1CC1	79.5
silyl	C=CCC(N)C[SiH3]	C=CC[CH]N + [CH2][SiH3]	79.7
methoxycarbonyl	C=CCC(N)CC(=O)OC	C=CC[CH]N + [CH2]C(=O)OC	80.1
carbamoyl	C=CCC(N)CC(N)=O	C=CC[CH]N + [CH2]C(N)=O	81.9
ethyl	C=CCC(N)CCC	C=CC[CH]N + [CH2]CC	82.3
chloro	C=CCC(N)CCl	C=CC[CH]N + [CH2]Cl	82.7
H	C=CCC(C)N	C=CC[CH]N + [CH3]	82.7
acetoxy	C=CCC(N)COC(C)=O	C=CC[CH]N + [CH2]OC(C)=O	83.0
bromo	C=CCC(N)CBr	C=CC[CH]N + [CH2]Br	83.9
fluoro	C=CCC(N)CF	C=CC[CH]N + [CH2]F	85.0

substituent	molecule	product	bond dissociation enthalpy (kcal/mol)
ethynyl	C#Cc1cccc(OC(C)=O)n1	C#Cc1cc[c]c(OC(C)=O)n1 + [H]	114.2
cyano	CC(=O)Oc1cccc(C#N)n1	CC(=O)Oc1[c]ccc(C#N)n1 + [H]	114.3
trifluoromethyl	CC(=O)Oc1cccc(C(F)(F)F)n1	CC(=O)Oc1[c]ccc(C(F)(F)F)n1 + [H]	114.3
aminomethyl	CC(=O)Oc1cccc(CN)n1	CC(=O)Oc1[c]ccc(CN)n1 + [H]	114.3
carbamoyl	CC(=O)Oc1cccc(C(N)=O)n1	CC(=O)Oc1[c]ccc(C(N)=O)n1 + [H]	114.4
bromo	CC(=O)Oc1cccc(Br)n1	CC(=O)Oc1[c]ccc(Br)n1 + [H]	114.5
carboxy	CC(=O)Oc1cccc(C(=O)O)n1	CC(=O)Oc1[c]ccc(C(=O)O)n1 + [H]	114.5
hydroxymethyl	CC(=O)Oc1cccc(CO)n1	CC(=O)Oc1[c]ccc(CO)n1 + [H]	114.6
mercapto	CC(=O)Oc1cccc(S)n1	CC(=O)Oc1[c]ccc(S)n1 + [H]	114.8
cyclopropyl	CC(=O)Oc1cccc(C2CC2)n1	CC(=O)Oc1[c]ccc(C2CC2)n1 + [H]	114.8
acetyl	CC(=O)Oc1cccc(C(C)=O)n1	CC(=O)Oc1[c]ccc(C(C)=O)n1 + [H]	114.9
tert-butyl	CC(=O)Oc1cccc(C(C)(C)C)n1	CC(=O)Oc1[c]ccc(C(C)(C)C)n1 + [H]	114.9
methylthio	CSc1cccc(OC(C)=O)n1	CSc1cc[c]c(OC(C)=O)n1 + [H]	115.0
amino	CC(=O)Oc1cccc(N)n1	CC(=O)Oc1[c]ccc(N)n1 + [H]	115.5
methoxy	COc1cccc(OC(C)=O)n1	COc1cc[c]c(OC(C)=O)n1 + [H]	115.5
chloro	CC(=O)Oc1cccc(Cl)n1	CC(=O)Oc1[c]ccc(Cl)n1 + [H]	115.6
acetoxy	CC(=O)Oc1cccc(OC(C)=O)n1	CC(=O)Oc1[c]ccc(OC(C)=O)n1 + [H]	115.7
nitro	CC(=O)Oc1cccc([N+](=O)[O-])n1	CC(=O)Oc1[c]ccc([N+](=O)[O-])n1 + [H]	115.7
fluoro	CC(=O)Oc1cccc(F)n1	CC(=O)Oc1[c]ccc(F)n1 + [H]	116.1
hydroxy	CC(=O)Oc1cccc(O)n1	CC(=O)Oc1[c]ccc(O)n1 + [H]	116.1

substituent	molecule	product	bond dissociation enthalpy (kcal/mol)
H	CC(C)(C)C(=O)CC=O	CC(C)(C)C(=O)[CH]C=O + [H]	89.9
dimethylphosphino	CP(C)C(=O)CC(=O)C(C)(C)C	CP(C)C(=O)[CH]C(=O)C(C)(C)C + [H]	91.3
hydroxymethyl	CC(C)(C)C(=O)CC(=O)CO	CC(C)(C)C(=O)[CH]C(=O)CO + [H]	91.6
methylthio	CSC(=O)CC(=O)C(C)(C)C	CSC(=O)[CH]C(=O)C(C)(C)C + [H]	93.4
4-cyanophenyl	CC(C)(C)C(=O)CC(=O)c1ccc(C#N)cc1	CC(C)(C)C(=O)[CH]C(=O)c1ccc(C#N)cc1 + [H]	93.9
methoxy	COC(=O)CC(=O)C(C)(C)C	COC(=O)[CH]C(=O)C(C)(C)C + [H]	95.5